## Reaction enthalpies from bond strengths, computed (isolated molecules, 298.15 K, bond dissociation enthalpies in kJ/mol, machine-learned potential, ±2 kJ/mol)

CC(C)(C)CNCCN + F (hydrogen fluoride) → NCCNCF + CC(C)C (isobutane); broken C-C in CC(C)(C)CNCCN 328, F-H in F (hydrogen fluoride) 570; formed C-F in NCCNCF 470, C-H in CC(C)C (isobutane) 405; ΔH 898 - 875 = 23 kJ/mol

FC#Cc1nnno1 + N (ammonia) → NF + C#Cc1nnno1; broken F-C in FC#Cc1nnno1 549, N-H in N (ammonia) 449; formed F-N in NF 292, C-H in C#Cc1nnno1 566; ΔH 998 - 858 = 140 kJ/mol

Oc1ncon1 + CCl (chloromethane) → Cc1nc(O)no1 + Cl (hydrogen chloride); broken C-H in Oc1ncon1 499, C-Cl in CCl (chloromethane) 350; formed C-C in Cc1nc(O)no1 481, H-Cl in Cl (hydrogen chloride) 431; ΔH 849 - 912 = -63 kJ/mol

NCCCC[N+](=O)[O-] + F (hydrogen fluoride) → NCCCCF + O=[NH+][O-]; broken C-N in NCCCC[N+](=O)[O-] 265, F-H in F (hydrogen fluoride) 570; formed C-F in NCCCCF 474, N-H in O=[NH+][O-] 294; ΔH 835 - 768 = 67 kJ/mol

Cc1nc(Cl)co1 + Cl (hydrogen chloride) → Clc1coc(Cl)n1 + C (methane); broken C-C in Cc1nc(Cl)co1 480, Cl-H in Cl (hydrogen chloride) 431; formed C-Cl in Clc1coc(Cl)n1 417, C-H in C (methane) 438; ΔH 911 - 855 = 56 kJ/mol